Dumbbell cut from calcium oxide, Ca18O18, computed:

Root-mean-square spreads of the atoms along three axes (Å): as cut 6.4 × 1.5 × 1.3, relaxed 3.0 × 2.0 × 1.6

Energy released: 21.0 eV, ±2%


Fish cut from silver, Ag38:

Root-mean-square spreads of the atoms along three axes (Å): as cut 4.8 × 2.3 × 1.6, relaxed 3.4 × 2.2 × 1.8

Energy released: 8.4 eV, error not measured

As cut (Å):
Ag -10.12 0.01 -2.01
Ag -10.17 -0.01 6.10
Ag -10.16 2.04 -4.04
Ag -10.17 2.00 4.06
Ag -8.10 0.01 -0.00
Ag -8.15 0.00 4.08
Ag -8.11 2.02 -2.00
Ag -8.12 2.05 2.06
Ag -6.06 -2.03 -0.04
Ag -6.10 -0.00 2.02
Ag -6.09 2.02 0.02
Ag -4.02 -2.06 2.07
Ag -4.06 0.01 -0.01
Ag -4.06 -0.01 4.10
Ag -4.07 2.04 2.08
Ag -2.01 -2.03 0.03
Ag -2.06 0.07 1.99
Ag -2.03 0.01 6.06
Ag -2.03 2.07 -0.01
Ag -2.03 2.04 4.05
Ag -0.01 -2.04 2.03
Ag -0.01 -0.01 -0.02
Ag 0.02 0.02 4.05
Ag -0.00 1.99 -2.00
Ag 0.03 2.07 2.03
Ag 0.01 4.05 -0.00
Ag 2.01 -2.02 0.01
Ag 2.01 -0.01 -2.04
Ag 2.04 0.01 2.02
Ag 2.04 2.04 0.00
Ag 2.05 2.05 4.04
Ag 2.00 4.08 2.04
Ag 4.08 -2.02 2.06
Ag 4.04 0.04 -0.01
Ag 4.05 -0.01 4.07
Ag 4.09 2.06 2.05
Ag 6.09 0.01 2.06
Ag 6.09 2.05 0.05

Relaxed (Å):
Ag (-6.59, 0.05, -0.65); Ag (-5.62, -0.44, 5.46); Ag (-8.12, 2.29, -0.81); Ag (-7.28, -0.08, 3.24); Ag (-7.26, -1.99, 1.14); Ag (-5.80, -2.41, 3.50); Ag (-6.61, 1.92, 1.43); Ag (-4.93, 1.47, 3.62); Ag (-4.96, -2.24, -0.45); Ag (-5.02, -0.48, 1.64); Ag (-5.41, 2.61, -1.04); Ag (-3.61, -2.93, 1.89); Ag (-3.77, 0.38, -0.79); Ag (-3.33, -1.11, 3.98); Ag (-3.89, 2.56, 1.26); Ag (-2.23, -1.85, -0.19); Ag (-2.40, 0.32, 1.78); Ag (-3.23, 0.99, 5.76); Ag (-2.63, 2.89, -1.18); Ag (-2.39, 2.57, 3.63); Ag (-0.96, -1.96, 2.44); Ag (-0.95, 0.62, -0.62); Ag (-0.90, 0.27, 4.32); Ag (-0.27, 2.34, -2.62); Ag (-1.04, 2.81, 1.22); Ag (-0.33, 4.48, -0.84); Ag (0.50, -1.70, -0.01); Ag (1.27, 0.07, -2.10); Ag (0.38, 0.48, 1.84); Ag (1.35, 2.33, -0.36); Ag (0.36, 2.74, 3.64); Ag (1.12, 4.47, 1.53); Ag (1.93, -1.71, 2.39); Ag (2.69, -0.07, 0.24); Ag (1.91, 0.47, 4.15); Ag (2.62, 2.25, 2.14); Ag (4.15, 0.03, 2.52); Ag (4.16, 2.16, -0.07)


Starfish cut from silicon, H26Si21, heated, 1.5 ps at each temperature:

| temperature (K) | bonds left from before heating | pieces | outcome |
| --- | --- | --- | --- |
| 300 | 100% | 1 | holds its shape |
| 700 | 100% | 1 | holds its shape |
| 1100 | 100% | 1 | holds its shape |
| 1600 | 100% | 1 | holds its shape |
| 2200 | 100% | 1 | holds its shape |